Geometry, computed (gas phase, Å, at the energy minimum)

42
C12H26N4
C 0.864 -2.323 -1.013
H 1.748 1.965 1.865
H 1.360 -2.713 -0.127
H 0.350 0.178 2.171
C -0.146 0.922 -0.477
H 0.044 2.406 1.124
C -0.494 -1.689 -0.676
H -2.602 -0.403 0.161
C 0.589 -0.565 1.399
H -1.191 -3.725 -0.626
H 0.680 -3.157 -1.695
H 1.524 0.248 -1.615
H 2.396 2.219 -2.157
H -1.370 -2.299 -2.544
C 1.330 1.037 -0.891
H 3.297 0.651 -0.184
C -0.596 2.187 0.272
H 3.350 1.925 1.614
H -0.513 3.026 -0.418
H -2.359 -2.611 0.062
H -0.552 -0.747 -2.648
C -1.295 -2.828 -0.016
H -2.289 2.965 1.347
C 2.313 0.787 0.271
C -0.445 -0.411 0.276
C -2.007 2.067 0.798
N 1.570 2.302 -1.579
N -2.028 0.926 1.697
H -0.917 -3.067 0.980
H 1.789 3.007 -0.883
H 1.557 -1.644 -1.499
H 0.479 -1.546 1.867
H 2.611 -0.665 1.660
N 2.456 1.961 1.143
H -1.964 -1.135 1.636
H -2.912 0.873 2.183
N 1.963 -0.467 0.910
C -1.836 -0.304 0.944
H -0.723 0.926 -1.403
H -2.713 1.945 -0.040
H -2.137 -0.861 -1.878
C -1.180 -1.367 -2.009
SMILES: CC(C)(C)[C@]12CNCC[C@H]1[C@@H](N)[C@@H](N)NC2

13
C4H8S
H -1.531 0.640 -1.999
C 1.193 0.263 1.448
H 0.644 -1.580 0.348
H 2.069 -0.683 -0.364
H -2.888 -0.223 -1.259
S -1.387 0.522 0.407
C 1.186 -0.651 0.257
H 2.075 0.854 1.638
H -1.318 -1.033 -1.430
C -1.810 -0.082 -1.236
C 0.372 0.615 0.240
H 0.737 1.424 -0.377
H 0.657 -0.064 2.326
SMILES: CSC1CC1 (methylthiocyclopropane)

25
C9H14O2
O -1.583 -1.830 -1.231
C -2.909 -2.690 -2.961
C 2.994 1.717 1.095
H 1.341 0.681 1.972
H 3.400 0.845 0.583
H -0.434 0.388 -1.327
H -1.166 -2.776 0.575
H -3.479 -1.763 -2.978
H 3.184 2.593 0.472
C 1.495 1.562 1.348
H 0.867 2.228 -0.640
H -3.543 -3.529 -3.222
H -0.109 2.671 2.309
H -2.100 -2.594 -3.683
C 0.953 2.780 2.095
H 1.483 2.923 3.036
O -2.491 -3.874 -0.907
C -2.334 -2.906 -1.597
C -0.222 -0.857 0.423
H 0.217 -0.965 1.404
C 0.027 0.347 -0.349
H 1.085 3.682 1.495
C 0.770 1.393 0.048
C -0.977 -1.879 0.009
H 3.533 1.850 2.033
SMILES: CC(=O)O/C=C\C=C/C(C)C

25
C9H14O2
O 0.636 4.258 -2.308
H -2.157 -2.601 2.390
C 1.315 2.468 -3.769
C 0.787 3.085 -2.512
O 0.491 2.115 -1.604
H 0.043 -2.409 0.279
H -1.630 -3.926 1.352
H -0.121 3.594 -0.271
H 1.547 3.249 -4.483
H 1.596 -2.244 2.216
H 0.573 1.787 -4.181
C -0.358 -2.171 1.268
H -0.883 -0.301 2.309
H 2.207 1.887 -3.543
C -0.318 1.622 0.547
C 0.610 -2.692 2.329
C -1.722 -2.841 1.418
H 0.220 -0.182 -0.540
C -0.492 -0.684 1.368
C -0.010 2.528 -0.384
H 0.712 -3.775 2.261
H -2.414 -2.505 0.648
H 0.242 -2.452 3.328
H -0.706 2.003 1.482
C -0.170 0.186 0.401
SMILES: CC(=O)O/C=C\C=C\C(C)C

19
C9H7FO2
C -0.019 -0.538 -2.537
H -1.013 -0.153 -2.661
C 0.464 -0.181 0.026
H -2.049 1.696 3.992
C 0.694 -0.579 -1.368
H 2.885 -1.899 -3.242
O 1.917 -1.138 -1.595
O 1.322 -0.359 0.873
H 0.488 0.400 2.833
C -1.052 1.277 3.978
H -0.512 1.244 4.912
C 1.971 -1.446 -2.905
C -0.832 0.444 0.389
F -1.697 0.597 -0.640
H -2.235 1.294 1.625
C -1.238 0.867 1.595
C -0.506 0.817 2.843
C 0.817 -1.105 -3.537
H 0.595 -1.237 -4.580
SMILES: C=C/C=C(/F)C(=O)c1ccco1

22
C10H10ClN
H 2.061 0.515 1.255
C -0.486 0.718 0.037
N -2.152 1.066 -3.242
H -0.652 1.015 1.065
C 0.732 -0.538 4.308
C -0.098 -0.052 -2.594
C 1.664 -0.378 0.773
H 0.063 -0.352 -3.622
C -1.239 0.674 -2.259
H -3.082 1.236 -2.896
H 0.675 -2.233 1.492
C -1.421 1.059 -0.928
C 1.044 -1.267 1.820
C 0.888 -0.919 3.071
C 0.660 -0.007 -0.292
H -2.299 1.628 -0.652
H -2.169 0.469 -4.051
H 1.715 -0.950 -1.902
Cl -0.686 0.324 4.833
C 0.835 -0.386 -1.619
H 1.447 -0.721 5.094
H 2.501 -0.902 0.309
SMILES: Nc1ccc(CC=C=CCl)cc1